Bond dissociation enthalpies of C#Cc1ccc2ccc(C=O)nc2c1, computed (gas phase, 298.15 K, ±2 kJ/mol):

| bond | radicals formed | bond dissociation enthalpy (kJ/mol) |
| --- | --- | --- |
| C-C | [C]#C + O=Cc1ccc2cc[c]cc2n1 | 584.0 |
| C-H | [C]#Cc1ccc2ccc(C=O)nc2c1 + [H] | 550.6 |
| C-H | C#Cc1[c]c2nc(C=O)ccc2cc1 + [H] | 487.2 |
| C-H | C#Cc1ccc2c[c]c(C=O)nc2c1 + [H] | 482.9 |
| C-H | C#Cc1[c]cc2ccc(C=O)nc2c1 + [H] | 478.6 |
| C-H | C#Cc1c[c]c2ccc(C=O)nc2c1 + [H] | 474.2 |
| C-H | C#Cc1ccc2[c]cc(C=O)nc2c1 + [H] | 471.7 |
| C-H | C#Cc1ccc2ccc([C]=O)nc2c1 + [H] | 391.5 |
| C-C | C#Cc1ccc2cc[c]nc2c1 + [CH]=O | 389.6 |